**Calculated isomers (isolated molecules, 298.15 K)**

C8H9F3O2 (±1 kJ/mol)

isomer	enthalpy above the lowest of these (kJ/mol)
CO/C=C/C=C/C=C\OC(F)(F)F	0.0
CO/C=C/C=C/C=C/OC(F)(F)F	2.4
CO/C=C/C=C\C=C/OC(F)(F)F	5.1
CO/C=C/C=C\C=C\OC(F)(F)F	6.5

C8H12N2O2S2 (±3 kJ/mol)

isomer	enthalpy above the lowest of these (kJ/mol)
NCCNS(=O)(=O)c1cccc(S)c1	0.0
CSc1cccc(S(=O)(=O)NCN)c1	3.8
NCc1cccc(S(=O)(=O)NCS)c1	11.7

C12H24N2O (±3 kJ/mol)

isomer	enthalpy above the lowest of these (kJ/mol)
CN[C@@]12CCNC[C@H]1CC[C@H](C(C)C)O2	0.0
CC(=O)[C@@H]1CC[C@H](CN)CN1C(C)(C)C	13.9
C1CCN[C@@H](OC[C@H]2CCCCN2)CC1	36.1
CCO[C@@H]1CC[C@H]2CCNC[C@]21N(C)C	87.8
CO[C@@]12CCNCCC[C@H]1CCNCC2	117.0
C=C[C@@H]1[C@@H](OCC)N(CN)[C@@]1(C)C(C)C	143.2

C17H14N4O2 (±4 kJ/mol)

isomer	enthalpy above the lowest of these (kJ/mol)
O=C(Nc1ccc2c(c1)OCCC2)c1nccc2ncncc12	0.0
O=C(O)[C@@H]1CCc2cc3c(/C=C/c4ncc[nH]4)cnnc3cc21	73.9

C3H2BrNO3 (±1.5 kJ/mol)

isomer	enthalpy above the lowest of these (kJ/mol)
NC(=O)C(=O)C(=O)Br	0.0
O=C=C(Br)C[N+](=O)[O-]	375.5

C5H9ClFNO (±1.7 kJ/mol)

isomer	enthalpy above the lowest of these (kJ/mol)
CC(=O)N[C@@H](F)CCCl	0.0
O=CN(CCF)CCCl	69.7

C8H14N2O3 (±2 kJ/mol)

isomer	enthalpy above the lowest of these (kJ/mol)
CC(=O)N[C@@H]1CCC[C@@H](C(N)=O)O1	0.0
C=CC[C@@H](N)C(=O)NCOC(C)=O	90.7
CC(=O)N[C@@H](NC1CCC1)C(=O)O	106.7
CC(=O)O[C@@H](N)C(=O)NCC1CC1	119.4
CC(=O)NCOC(=O)[C@@H](N)C1CC1	130.1
CC(=O)N[C@@H](N)C(=O)OCC1CC1	133.6

C13H18N6O2S (±1.3 kJ/mol)

isomer	enthalpy above the lowest of these (kJ/mol)
CCOc1cc([C@@H](N)/N=N/c2cscn2)c(OC)cc1NN	0.0
CCOc1cc([C@@H](N)/N=N\c2cscn2)c(OC)cc1NN	34.6